Geometry and vibrations, calculated (isolated molecules, Å, at the energy minimum):

**Nc1ccc(/C=C\c2ccccc2)cc1, C14H13N**

Frequencies (harmonic, cm-1): 30, 30, 66, 124, 151, 213, 243, 284, 319, 379, 410, 415, 421, 472, 489, 519, 566, 620, 627, 649, 681, 708, 727, 753, 759, 782, 829, 833, 850, 860, 885, 939, 958, 977, 986, 989, 1004, 1017, 1033, 1049, 1092, 1100, 1145, 1171, 1173, 1198, 1200, 1232, 1254, 1308, 1317, 1337, 1356, 1357, 1437, 1467, 1481, 1530, 1558, 1621, 1625, 1649, 1656, 1673, 1681, 3138, 3159, 3167, 3171, 3173, 3180, 3184, 3190, 3198, 3199, 3207, 3567, 3670
Zero-point energy: 145.1 kcal/mol
Entropy at 298.15 K (vibrations below 60 cm^-1 counted as 60): 464.1 J/(mol K)
Rotational constants (GHz): 1.246, 0.345, 0.294

28
C14H13N
C 2.0688 -0.9405 1.8862
C -0.5417 2.1363 -0.1005
C 0.5876 0.9740 1.8433
C -1.0948 -0.2660 -0.6054
H -1.2486 -0.4523 0.4481
H -0.3081 2.2050 -2.7660
H -1.2192 -3.0423 -3.4120
H -0.0638 3.0388 1.7061
C -0.7228 1.0131 -1.0316
H 1.7106 0.2740 0.1551
C 0.3233 0.7683 3.1996
H -0.8813 3.0981 -0.4696
C -0.0322 2.1130 1.1427
H -0.6179 0.3741 -4.3757
C -0.5741 1.2196 -2.4050
C -0.7447 0.1879 -3.3170
H -1.5788 -2.2770 -1.1552
C 1.7779 -1.1513 3.2313
H 0.6796 -0.4415 4.9335
C -1.2784 -1.2990 -1.5093
H -0.8435 -2.0184 -4.6656
C -1.0945 -1.0896 -2.8786
C 1.4805 0.1121 1.1989
H 2.2359 -1.9725 3.7640
H 2.7601 -1.5947 1.3732
N -1.3332 -2.1177 -3.7921
C 0.9049 -0.2912 3.8870
H -0.3515 1.4396 3.7149

**C=C[C@H](OC/C=C/N)c1ccncc1, C11H14N2O**

Frequencies (harmonic, cm-1): 19, 27, 55, 84, 105, 146, 154, 200, 253, 292, 327, 334, 366, 378, 386, 461, 474, 526, 552, 623, 642, 677, 702, 752, 814, 823, 883, 896, 946, 949, 964, 973, 984, 1006, 1008, 1017, 1025, 1061, 1090, 1100, 1115, 1155, 1160, 1223, 1239, 1244, 1271, 1298, 1308, 1330, 1333, 1350, 1368, 1370, 1413, 1441, 1459, 1502, 1530, 1608, 1647, 1657, 1687, 1732, 3004, 3023, 3099, 3137, 3150, 3159, 3163, 3170, 3172, 3192, 3228, 3232, 3569, 3676
Zero-point energy: 146.5 kcal/mol
Entropy at 298.15 K (vibrations below 60 cm^-1 counted as 60): 490.6 J/(mol K)
Rotational constants (GHz): 1.225, 0.351, 0.331

28
C11H14N2O
H -4.4116 0.8152 -1.8055
H 0.3253 0.3692 0.4983
H 3.1647 0.4289 -1.8236
C 0.3691 -2.1944 0.4990
O -0.5071 -1.3583 -0.2615
N -3.1994 2.4663 -1.9357
C -0.0094 -0.0490 -0.4586
C 0.5082 -1.7563 1.9172
H 2.5565 -1.3257 1.7893
H -0.3839 -1.7604 2.5345
C -2.4205 0.3172 -1.1746
H 0.9553 -0.4796 -2.3890
H 2.5523 0.8578 -0.1315
N 1.8815 -0.8299 3.6967
H -0.0869 -3.1806 0.4313
C 2.3548 0.4336 -1.1082
C -1.1368 0.8099 -0.9813
H -2.6484 -0.7140 -0.9554
H 2.7969 -0.9943 4.0780
C -3.4041 1.1796 -1.6497
C -0.9083 2.1510 -1.2810
H 1.1550 -1.0430 4.3601
C 1.6753 -1.3392 2.4208
H 0.0743 2.5859 -1.1575
H 1.3543 -2.2390 0.0247
C -1.9591 2.9277 -1.7460
H -1.8005 3.9729 -1.9785
C 1.1525 -0.0513 -1.4122